A relaxed molecule: computed positions (Å); atoms in no particular order

atom x y z
C1 -0.671 -2.418 -0.176
O2 -2.067 0.455 -0.191
H3 -1.480 -2.341 0.536
S4 -0.196 1.680 -1.500
H5 1.405 -3.215 -0.173
H6 1.419 2.778 -0.113
H7 -0.297 -0.406 1.613
H8 0.825 -2.626 1.449
H9 -1.538 2.758 0.677
C10 0.717 -2.590 0.375
N11 -0.901 2.060 1.039
C12 0.319 -1.278 -0.233
H13 1.101 0.375 0.890
H14 -1.283 1.704 1.908
C15 0.139 -0.083 0.662
H16 2.151 1.387 -0.960
H17 0.731 -1.060 -1.208
C18 -0.786 0.991 0.095
C19 1.461 2.223 -1.047
H20 -1.936 -0.350 -0.704
H21 1.804 2.881 -1.842
H22 -0.915 -2.930 -1.094

Bonds of each atom but hydrogen, with their lengths:
C1: H3 1.080, C10 1.503, C12 1.511, H22 1.079
O2: C18 1.418, H20 0.964
S4: C18 1.835, C19 1.802
C10: C1 1.503, H5 1.079, H8 1.080, C12 1.500
N11: H9 1.012, H14 1.014, C18 1.431
C12: C1 1.511, C10 1.500, C15 1.504, H17 1.081
C15: H7 1.095, C12 1.504, H13 1.090, C18 1.527
C18: O2 1.418, S4 1.835, N11 1.431, C15 1.527
C19: S4 1.802, H6 1.087, H16 1.087, H21 1.087

SMILES: CS[C@@](N)(O)CC1CC1

Atoms in the order of the SMILES: C19, S4, C18, N11, O2, C15, C12, C1, C10